**Bonds broken and formed (computed, gas phase, 298.15 K, bond dissociation enthalpies in kJ/mol, from a machine-learned potential, ±2 kJ/mol)**

CS(=O)(=O)c1ccc(O)cn1 + OO (hydrogen peroxide) → Oc1ccc(O)nc1 + CS(=O)(=O)O: ΔH -320.2 kJ/mol
  broken: C-S in CS(=O)(=O)c1ccc(O)cn1 326.4, O-O in OO (hydrogen peroxide) 209.5
  formed: C-O in Oc1ccc(O)nc1 477.8, S-O in CS(=O)(=O)O 378.3